Computed reaction enthalpies from bond strengths (isolated molecules, 298.15 K, bond dissociation enthalpies in kJ/mol, machine-learned potential, ±3 kJ/mol):

CS(=O)C1C(=O)NC(=O)C1C(F)F + chloromethane, CCl -> CC1C(=O)NC(=O)C1S(C)=O + FC(F)Cl: ΔH 1.6 kJ/mol
  broken: C-C in CS(=O)C1C(=O)NC(=O)C1C(F)F 371.8, C-Cl in chloromethane, CCl 349.7
  formed: C-C in CC1C(=O)NC(=O)C1S(C)=O 359.0, C-Cl in FC(F)Cl 360.9